# Computed reaction enthalpies from bond strengths (isolated molecules, 298.15 K, bond dissociation enthalpies in kcal/mol, ±0.5 kcal/mol)

CN(C)C(=O)CCC=O + CCl → C + CN(C)C(=O)C(Cl)CC=O; broken H-C in CN(C)C(=O)CCC=O 95.9, C-Cl in CCl 83.6; formed H-C in C 104.7, C-Cl in CN(C)C(=O)C(Cl)CC=O 78.2; ΔH 179.5 - 182.9 = -3.4 kcal/mol

C=CCCCCl + Cl → C=CCCC(Cl)Cl + [H][H]; broken C-H in C=CCCCCl 98.0, Cl-H in Cl 103.0; formed C-Cl in C=CCCC(Cl)Cl 80.4, H-H in [H][H] 104.1; ΔH 201.0 - 184.5 = 16.5 kcal/mol